Effects of one substituent (calculated, gas phase, 298.15 K, ±0.5 kcal/mol)

**Bond dissociation enthalpy**

| substituent | molecule | product | bond dissociation enthalpy (kcal/mol) |
| --- | --- | --- | --- |
| methoxy | COCSCS(C)(=O)=O | COC[S] + [CH2]S(C)(=O)=O | 76.1 |
| methylthio | CSCSCS(C)(=O)=O | CSC[S] + [CH2]S(C)(=O)=O | 78.1 |
| amino | CS(=O)(=O)CSCN | [CH2]S(C)(=O)=O + NC[S] | 78.1 |
| carboxy | CS(=O)(=O)CSCC(=O)O | [CH2]S(C)(=O)=O + O=C(O)C[S] | 78.7 |
| acetamido | CC(=O)NCSCS(C)(=O)=O | CC(=O)NC[S] + [CH2]S(C)(=O)=O | 80.4 |
| trifluoromethyl | CS(=O)(=O)CSCC(F)(F)F | [CH2]S(C)(=O)=O + FC(F)(F)C[S] | 77.5 |
| acetoxy | CC(=O)OCSCS(C)(=O)=O | CC(=O)OC[S] + [CH2]S(C)(=O)=O | 77.3 |
| fluoro | CS(=O)(=O)CSCF | [CH2]S(C)(=O)=O + FC[S] | 76.5 |
| ethyl | CCCSCS(C)(=O)=O | CCC[S] + [CH2]S(C)(=O)=O | 76.9 |
| phenyl | CS(=O)(=O)CSCc1ccccc1 | [CH2]S(C)(=O)=O + [S]Cc1ccccc1 | 80.2 |
| benzyl | CS(=O)(=O)CSCCc1ccccc1 | [CH2]S(C)(=O)=O + [S]CCc1ccccc1 | 78.7 |
| methyl | CCSCS(C)(=O)=O | CC[S] + [CH2]S(C)(=O)=O | 77.0 |
| hydroxy | CS(=O)(=O)CSCO | [CH2]S(C)(=O)=O + OC[S] | 79.9 |
| cyano | CS(=O)(=O)CSCC#N | [CH2]S(C)(=O)=O + N#CC[S] | 78.7 |
| formyl | CS(=O)(=O)CSCC=O | [CH2]S(C)(=O)=O + O=CC[S] | 77.4 |
| ethynyl | C#CCSCS(C)(=O)=O | C#CC[S] + [CH2]S(C)(=O)=O | 78.8 |
| aminomethyl | CS(=O)(=O)CSCCN | [CH2]S(C)(=O)=O + NCC[S] | 77.8 |
| acetyl | CC(=O)CSCS(C)(=O)=O | CC(=O)C[S] + [CH2]S(C)(=O)=O | 79.0 |
| nitro | CS(=O)(=O)CSC[N+](=O)[O-] | [CH2]S(C)(=O)=O + O=[N+]([O-])C[S] | 78.3 |
| tert-butyl | CC(C)(C)CSCS(C)(=O)=O | CC(C)(C)C[S] + [CH2]S(C)(=O)=O | 76.4 |
| methoxycarbonyl | COC(=O)CSCS(C)(=O)=O | COC(=O)C[S] + [CH2]S(C)(=O)=O | 78.9 |
| chloro | CS(=O)(=O)CSCCl | [CH2]S(C)(=O)=O + [S]CCl | 78.1 |
| 2-hydroxyethyl | CS(=O)(=O)CSCCCO | [CH2]S(C)(=O)=O + OCCC[S] | 77.0 |
| cyclopropyl | CS(=O)(=O)CSCC1CC1 | [CH2]S(C)(=O)=O + [S]CC1CC1 | 78.6 |
| hydroxymethyl | CS(=O)(=O)CSCCO | [CH2]S(C)(=O)=O + OCC[S] | 77.7 |
| mercapto | CS(=O)(=O)CSCS | [CH2]S(C)(=O)=O + [S]CS | 78.1 |
| vinyl | C=CCSCS(C)(=O)=O | C=CC[S] + [CH2]S(C)(=O)=O | 79.5 |
| dimethylamino | CN(C)CSCS(C)(=O)=O | CN(C)C[S] + [CH2]S(C)(=O)=O | 77.4 |
| H | CSCS(C)(=O)=O | C[S] + [CH2]S(C)(=O)=O | 76.3 |
| carbamoyl | CS(=O)(=O)CSCC(N)=O | [CH2]S(C)(=O)=O + NC(=O)C[S] | 78.3 |
| isopropyl | CC(C)CSCS(C)(=O)=O | CC(C)C[S] + [CH2]S(C)(=O)=O | 76.4 |
| bromo | CS(=O)(=O)CSCBr | [CH2]S(C)(=O)=O + [S]CBr | 78.4 |
| methylsulfonyl | CS(=O)(=O)CSCS(C)(=O)=O | [CH2]S(C)(=O)=O + CS(=O)(=O)C[S] | 79.0 |

| substituent | molecule | product | bond dissociation enthalpy (kcal/mol) |
| --- | --- | --- | --- |
| bromo | COC(=O)c1cc(Br)n[nH]1 | COC(=O)c1[c]c(Br)n[nH]1 + [H] | 122.7 |
| methyl | COC(=O)c1cc(C)n[nH]1 | COC(=O)c1[c]c(C)n[nH]1 + [H] | 120.8 |
| chloro | COC(=O)c1cc(Cl)n[nH]1 | COC(=O)c1[c]c(Cl)n[nH]1 + [H] | 122.8 |
| acetyl | COC(=O)c1cc(C(C)=O)n[nH]1 | COC(=O)c1[c]c(C(C)=O)n[nH]1 + [H] | 122.9 |
| trifluoromethyl | COC(=O)c1cc(C(F)(F)F)n[nH]1 | COC(=O)c1[c]c(C(F)(F)F)n[nH]1 + [H] | 122.8 |
| benzyl | COC(=O)c1cc(Cc2ccccc2)n[nH]1 | COC(=O)c1[c]c(Cc2ccccc2)n[nH]1 + [H] | 121.4 |
| ethyl | CCc1cc(C(=O)OC)[nH]n1 | CCc1[c]c(C(=O)OC)[nH]n1 + [H] | 120.9 |
| hydroxymethyl | COC(=O)c1cc(CO)n[nH]1 | COC(=O)c1[c]c(CO)n[nH]1 + [H] | 121.5 |
| isopropyl | COC(=O)c1cc(C(C)C)n[nH]1 | COC(=O)c1[c]c(C(C)C)n[nH]1 + [H] | 120.8 |
| nitro | COC(=O)c1cc([N+](=O)[O-])n[nH]1 | COC(=O)c1[c]c([N+](=O)[O-])n[nH]1 + [H] | 123.8 |
| vinyl | C=Cc1cc(C(=O)OC)[nH]n1 | C=Cc1[c]c(C(=O)OC)[nH]n1 + [H] | 121.1 |
| formyl | COC(=O)c1cc(C=O)n[nH]1 | COC(=O)c1[c]c(C=O)n[nH]1 + [H] | 122.9 |
| phenyl | COC(=O)c1cc(-c2ccccc2)n[nH]1 | COC(=O)c1[c]c(-c2ccccc2)n[nH]1 + [H] | 120.8 |
| carboxy | COC(=O)c1cc(C(=O)O)n[nH]1 | COC(=O)c1[c]c(C(=O)O)n[nH]1 + [H] | 123.3 |
| mercapto | COC(=O)c1cc(S)n[nH]1 | COC(=O)c1[c]c(S)n[nH]1 + [H] | 122.0 |
| H | COC(=O)c1ccn[nH]1 | COC(=O)c1[c]cn[nH]1 + [H] | 121.4 |
| methylthio | COC(=O)c1cc(SC)n[nH]1 | COC(=O)c1[c]c(SC)n[nH]1 + [H] | 121.9 |
| methoxycarbonyl | COC(=O)c1cc(C(=O)OC)[nH]n1 | COC(=O)c1[c]c(C(=O)OC)[nH]n1 + [H] | 122.9 |
| cyano | COC(=O)c1cc(C#N)n[nH]1 | COC(=O)c1[c]c(C#N)n[nH]1 + [H] | 122.9 |
| acetamido | COC(=O)c1cc(NC(C)=O)n[nH]1 | COC(=O)c1[c]c(NC(C)=O)n[nH]1 + [H] | 122.6 |
| tert-butyl | COC(=O)c1cc(C(C)(C)C)n[nH]1 | COC(=O)c1[c]c(C(C)(C)C)n[nH]1 + [H] | 120.7 |
| fluoro | COC(=O)c1cc(F)n[nH]1 | COC(=O)c1[c]c(F)n[nH]1 + [H] | 123.0 |
| amino | COC(=O)c1cc(N)n[nH]1 | COC(=O)c1[c]c(N)n[nH]1 + [H] | 121.5 |
| dimethylamino | COC(=O)c1cc(N(C)C)n[nH]1 | COC(=O)c1[c]c(N(C)C)n[nH]1 + [H] | 120.8 |
| methoxy | COC(=O)c1cc(OC)n[nH]1 | COC(=O)c1[c]c(OC)n[nH]1 + [H] | 122.6 |
| ethynyl | C#Cc1cc(C(=O)OC)[nH]n1 | C#Cc1[c]c(C(=O)OC)[nH]n1 + [H] | 122.2 |
| carbamoyl | COC(=O)c1cc(C(N)=O)n[nH]1 | COC(=O)c1[c]c(C(N)=O)n[nH]1 + [H] | 123.2 |
| acetoxy | COC(=O)c1cc(OC(C)=O)n[nH]1 | COC(=O)c1[c]c(OC(C)=O)n[nH]1 + [H] | 121.9 |
| methylsulfonyl | COC(=O)c1cc(S(C)(=O)=O)n[nH]1 | COC(=O)c1[c]c(S(C)(=O)=O)n[nH]1 + [H] | 123.7 |
| hydroxy | COC(=O)c1cc(O)n[nH]1 | COC(=O)c1[c]c(O)n[nH]1 + [H] | 122.6 |
| cyclopropyl | COC(=O)c1cc(C2CC2)n[nH]1 | COC(=O)c1[c]c(C2CC2)n[nH]1 + [H] | 121.1 |
| aminomethyl | COC(=O)c1cc(CN)n[nH]1 | COC(=O)c1[c]c(CN)n[nH]1 + [H] | 121.2 |

**Deprotonation enthalpy**

| substituent | molecule | product | deprotonation enthalpy (kcal/mol) |
| --- | --- | --- | --- |
| aminomethyl | NCN1CCC(CO)CC1=O | NCN1CCC(CO)[CH-]C1=O | 365.2 |
| tert-butyl | CC(C)(C)N1CCC(CO)CC1=O | CC(C)(C)N1CCC(CO)[CH-]C1=O | 368.1 |
| H | O=C1CC(CO)CCN1 | O=C1[CH-]C(CO)CCN1 | 366.9 |
| phenyl | O=C1CC(CO)CCN1c1ccccc1 | O=C1[CH-]C(CO)CCN1c1ccccc1 | 363.4 |
| ethynyl | C#CN1CCC(CO)CC1=O | C#CN1CCC(CO)[CH-]C1=O | 357.4 |
| trifluoromethyl | O=C1CC(CO)CCN1C(F)(F)F | O=C1[CH-]C(CO)CCN1C(F)(F)F | 353.8 |
| carboxy | O=C(O)N1CCC(CO)CC1=O | O=C(O)N1CCC(CO)[CH-]C1=O | 342.5 |
| acetoxy | CC(=O)ON1CCC(CO)CC1=O | CC(=O)ON1CCC(CO)[CH-]C1=O | 361.4 |
| methoxy | CON1CCC(CO)CC1=O | CON1CCC(CO)[CH-]C1=O | 361.5 |
| isopropyl | CC(C)N1CCC(CO)CC1=O | CC(C)N1CCC(CO)[CH-]C1=O | 369.2 |
| acetyl | CC(=O)N1CCC(CO)CC1=O | CC(=O)N1CCC(CO)[CH-]C1=O | 353.1 |
| methylsulfonyl | CS(=O)(=O)N1CCC(CO)CC1=O | CS(=O)(=O)N1CCC(CO)[CH-]C1=O | 351.6 |
| chloro | O=C1CC(CO)CCN1Cl | O=C1[CH-]C(CO)CCN1Cl | 361.9 |
| acetamido | CC(=O)NN1CCC(CO)CC1=O | CC(=O)NN1CCC(CO)[CH-]C1=O | 358.3 |
| bromo | O=C1CC(CO)CCN1Br | O=C1[CH-]C(CO)CCN1Br | 363.2 |
| methylthio | CSN1CCC(CO)CC1=O | CSN1CCC(CO)[CH-]C1=O | 364.7 |
| hydroxymethyl | O=C1CC(CO)CCN1CO | O=C1[CH-]C(CO)CCN1CO | 363.5 |
| dimethylamino | CN(C)N1CCC(CO)CC1=O | CN(C)N1CCC(CO)[CH-]C1=O | 364.2 |
| formyl | O=CN1CCC(CO)CC1=O | O=CN1CCC(CO)[CH-]C1=O | 352.6 |
| vinyl | C=CN1CCC(CO)CC1=O | C=CN1CCC(CO)[CH-]C1=O | 361.8 |
| hydroxy | O=C1CC(CO)CCN1O | O=C1[CH-]C(CO)CCN1O | 358.4 |
| methyl | CN1CCC(CO)CC1=O | CN1CCC(CO)[CH-]C1=O | 367.5 |
| benzyl | O=C1CC(CO)CCN1Cc1ccccc1 | O=C1[CH-]C(CO)CCN1Cc1ccccc1 | 363.6 |
| cyclopropyl | O=C1CC(CO)CCN1C1CC1 | O=C1[CH-]C(CO)CCN1C1CC1 | 368.1 |
| cyano | N#CN1CCC(CO)CC1=O | N#CN1CCC(CO)[CH-]C1=O | 352.0 |
| nitro | O=C1CC(CO)CCN1[N+](=O)[O-] | O=C1[CH-]C(CO)CCN1[N+](=O)[O-] | 349.6 |
| amino | NN1CCC(CO)CC1=O | NN1CCC(CO)[CH-]C1=O | 363.5 |
| ethyl | CCN1CCC(CO)CC1=O | CCN1CCC(CO)[CH-]C1=O | 371.8 |
| fluoro | O=C1CC(CO)CCN1F | O=C1[CH-]C(CO)CCN1F | 357.6 |
| carbamoyl | NC(=O)N1CCC(CO)CC1=O | NC(=O)N1CCC(CO)[CH-]C1=O | 352.5 |
| methoxycarbonyl | COC(=O)N1CCC(CO)CC1=O | COC(=O)N1CCC(CO)[CH-]C1=O | 354.3 |